Heats of reaction (calculated, gas phase, 298.15 K, machine-learned potential, ±0.03 eV)

reaction	type	reaction enthalpy (eV)	Gibbs energy of reaction (eV)
NC(=O)c1cocc1O + ClCl (chlorine) = NC(=O)c1coc(Cl)c1O + Cl (hydrogen chloride)	chlorination of the aromatic ring	-1.103	-1.085
NC(=O)c1cocc1O + O[N+](=O)[O-] (nitric acid) = NC(=O)c1c(O)coc1[N+](=O)[O-] + O (water)	nitration of the aromatic ring with nitric acid	-1.162	-1.044
NC(=O)c1cocc1O + C (methane) = Cc1cocc1O + NC=O (formamide)	exchange of groups with methane	0.591	0.477
NC(=O)c1cocc1O + O[N+](=O)[O-] (nitric acid) = NC(=O)c1coc([N+](=O)[O-])c1O + O (water)	nitration of the aromatic ring with nitric acid	-1.218	-1.124
NC(=O)c1cocc1O + ClCl (chlorine) = NC(=O)c1c(O)coc1Cl + Cl (hydrogen chloride)	chlorination of the aromatic ring	-1.221	-1.167
NC(=O)c1cocc1O + O (water) = N (ammonia) + O=C(O)c1cocc1O	hydrolysis of the C(=O)-N bond	0.055	0.095